Tautomeric equilibria (calculated, isolated molecules, 298.15 K, ±0.4 kcal/mol)

tautomer A,tautomer B,ΔH (A to B) (kcal/mol),ΔG (A to B) (kcal/mol)
CC=C(O)OC(C)CCl,CCC(=O)OC(C)CCl,-26.6,-26.5
CCC(C)OC(O)=CC(C)C,CCC(C)OC(=O)CC(C)C,-26.7,-26.4